Enthalpies of isomers, calculated (gas phase, 298.15 K)

**C13H16O (±0.6 kcal/mol)**

| isomer | enthalpy above the lowest of these (kcal/mol) |
| --- | --- |
| OC/C=C/[C@H]1C[C@H]1Cc1ccccc1 | 27.4 |
| CCc1cccc(/C=C/CC(C)=O)c1 | 0.0 |
| c1ccc([C@H]2C[C@H](C3CC3)CO2)cc1 | 19.8 |
| C=C(C)C/C=C/c1ccc(OC)cc1 | 23.6 |
| C#CCOc1cccc(C(C)(C)C)c1 | 40.2 |
| O=C(CCc1ccccc1)CC1CC1 | 11.4 |

**C10H18OSi (±0.2 kcal/mol)**

| isomer | enthalpy above the lowest of these (kcal/mol) |
| --- | --- |
| C=C/C=C\OCC(=C)[Si](C)(C)C | 0.2 |
| C=C/C=C/OCC(=C)[Si](C)(C)C | 0.0 |

**C6H8N2OS (±0.5 kcal/mol)**

| isomer | enthalpy above the lowest of these (kcal/mol) |
| --- | --- |
| c1n[nH]c2c1OCCCS2 | 42.7 |
| NCc1ccc(C(N)=O)s1 | 7.7 |
| CSc1c(O)cnnc1C | 37.4 |
| C=C[C@H](CO)c1ncsn1 | 33.7 |
| CC(=O)Nc1ccc(N)s1 | 13.3 |
| C[C@H]1CCSc2nonc21 | 63.7 |
| C#CNC(=S)NCC(C)=O | 55.3 |
| COc1nccc(SC)n1 | 19.6 |
| C#CCNC(=S)NC(C)=O | 40.1 |
| CC(=O)Nc1nc(C)cs1 | 0.0 |
| C[S@](=O)C[C@@H](C#N)CC#N | 46.5 |
| CC(=O)c1nc(CN)cs1 | 17.0 |

**C6H8O3 (±0.19 kcal/mol)**

| isomer | enthalpy above the lowest of these (kcal/mol) |
| --- | --- |
| O=CCC(=O)/C=C\CO | 1.6 |
| O=CCC(=O)/C=C/CO | 0.0 |

**C7H10N2 (±0.4 kcal/mol)**

| isomer | enthalpy above the lowest of these (kcal/mol) |
| --- | --- |
| Cc1ccncc1CN | 9.9 |
| CCc1ccc(N)nc1 | 0.0 |
| C=CC/C=N/CCC#N | 39.3 |
| CCc1ccc(N)cn1 | 4.7 |
| CCc1ncc(C)cn1 | 5.3 |
| CCc1cncc(N)c1 | 6.1 |
| Cc1ccc(CN)nc1 | 8.5 |
| Cc1nc2c([nH]1)CCC2 | 9.0 |

**C10H12N2O5S (±0.8 kcal/mol)**

| isomer | enthalpy above the lowest of these (kcal/mol) |
| --- | --- |
| CC(=O)Nc1cccc(S(=O)(=O)NCC(=O)O)c1 | 4.6 |
| CS(=O)(=O)CN(C=O)Cc1ccc([N+](=O)[O-])cc1 | 87.6 |
| C=C[C@](C)(Oc1cccc(S(N)(=O)=O)c1)[N+](=O)[O-] | 106.8 |
| COC(=O)c1nccc(C(=O)CCS(C)(=O)=O)n1 | 31.8 |
| CC(=O)Oc1cccc(S(=O)(=O)NCC(N)=O)c1 | 6.7 |
| CC(=O)OCNS(=O)(=O)c1cccc(C(N)=O)c1 | 3.3 |
| COC(=O)CNS(=O)(=O)c1cccc(C(N)=O)c1 | 10.4 |
| CC(=O)NCNS(=O)(=O)c1cccc(C(=O)O)c1 | 0.0 |
| COC(=O)c1cccc(S(=O)(=O)NCC(N)=O)c1 | 9.8 |
| COCSc1nc(C(C)=O)cc(CO)c1[N+](=O)[O-] | 107.8 |